Electron affinities of radicals (calculated, gas phase, 298.15 K, ±0.02 eV)

radical: anion; electron affinity (eV)
CC(C1CSCO1)C1Cc2c(ccc3c2=C[N]N=3)CO1: CC(C1CSCO1)C1Cc2c(ccc3n[n-]cc23)CO1; 2.996
N#C[CH]Nc1ncc2ccccc2c1C(N)=O: N#C[CH-]Nc1ncc2ccccc2c1C(N)=O; 1.654
N#CC[N]c1ncc2ccccc2c1C(N)=O: N#CC[N-]c1ncc2ccccc2c1C(N)=O; 3.046
N#CCNc1ncc2ccccc2c1C([NH])=O: N#CCNc1ncc2ccccc2c1C([NH-])=O; 3.591
[CH2]C(=O)Nc1cc2cccc(C(N)=O)c2[nH]1: [CH2-]C(=O)Nc1cc2cccc(C(N)=O)c2[nH]1; 2.497
CC(=O)[N]c1cc2cccc(C(N)=O)c2[nH]1: CC(=O)[N-]c1cc2cccc(C(N)=O)c2[nH]1; 2.858
CC(=O)Nc1cc2cccc(C([NH])=O)c2[nH]1: CC(=O)Nc1cc2cccc(C([NH-])=O)c2[nH]1; 3.321
CC(=O)NC1=Cc2cccc(C(N)=O)c2[N]1: CC(=O)Nc1cc2cccc(C(N)=O)c2[n-]1; 3.036
[CH2]S(=O)(=O)c1ccc(C(N)=O)cn1: [CH2-]S(=O)(=O)c1ccc(C(N)=O)cn1; 2.609
CS(=O)(=O)c1ccc(C([NH])=O)cn1: CS(=O)(=O)c1ccc(C([NH-])=O)cn1; 3.693
[C]#CCNC(=O)C(N)N: [C-]#CCNC(=O)C(N)N; 3.290
C#CC[N]C(=O)C(N)N: C#CC[N-]C(=O)C(N)N; 3.249
C#CCNC(=O)[C](N)N: C#CCNC(=O)[C-](N)N; 0.902
C#CCNC(=O)C([NH])N: C#CCNC(=O)C([NH-])N; 1.769
CCCC=Cc1cccc(C([NH])=O)c1: CCCC=Cc1cccc(C([NH-])=O)c1; 3.077
[O]C(=O)c1cccc(NCCO)c1: O=C([O-])c1cccc(NCCO)c1; 3.622
O=C(O)c1cccc([N]CCO)c1: O=C(O)c1cccc([N-]CCO)c1; 2.284
[O]CCNc1cccc(C(=O)O)c1: O=C(O)c1cccc(NCC[O-])c1; 2.618